Relaxed molecules, calculated positions (Å). Atoms in no particular order

Positions:
H1 -2.128 1.765 -1.393
C2 -0.420 -0.132 0.634
C3 -1.894 1.349 -0.419
O4 -0.792 0.484 -0.581
H5 -1.253 -0.725 1.024
H6 -0.135 0.617 1.379
H7 2.804 -0.939 -0.303
H8 1.775 0.368 -0.949
F9 2.378 0.572 0.963
H10 0.987 -1.622 1.219
H11 -2.764 0.806 -0.039
C12 0.753 -1.037 0.329
H13 -0.073 -1.455 -1.353
H14 -1.653 2.159 0.274
O15 0.429 -1.952 -0.700
C16 1.986 -0.256 -0.083

SMILES: COC[C@@H](O)CF

---

Positions:
H1 1.583 1.293 4.842
N2 -2.890 1.283 -2.424
H3 -0.656 2.403 -1.542
O4 -3.848 0.606 -2.766
H5 1.578 -2.463 -0.300
O6 1.689 -0.188 1.998
H7 -2.695 -1.322 -1.964
C8 1.706 1.103 3.788
C9 0.410 0.673 -0.809
H10 2.473 -0.930 -0.218
H11 -0.770 -2.501 -0.910
C12 -1.821 -0.783 -1.636
C13 1.351 -1.436 1.522
C14 -0.741 -1.430 -1.049
C15 0.379 -0.711 -0.637
Br16 2.229 2.583 2.757
O17 0.956 -2.340 2.187
C18 -0.659 1.336 -1.395
C19 -1.756 0.591 -1.799
N20 1.486 -0.073 3.374
O21 -2.805 2.494 -2.566
H22 1.271 1.237 -0.476
C23 1.534 -1.426 0.023

SMILES: O=C(Cc1ccc([N+](=O)[O-])cc1)O/N=C\Br

---

Positions:
H1 4.540 1.736 -1.626
H2 0.200 -0.127 -1.716
H3 5.349 2.780 1.725
O4 -1.735 -0.574 -0.530
C5 1.731 1.376 1.002
H6 5.927 2.549 0.176
O7 -2.786 -0.691 1.484
H8 0.942 1.272 1.733
C9 3.954 2.118 0.405
N10 -0.670 0.082 0.138
H11 -4.952 -2.262 1.259
C12 0.291 0.232 -0.693
C13 2.923 1.984 1.345
H14 -5.421 -4.489 0.379
H15 -4.547 -4.062 -1.192
H16 3.066 2.364 2.348
C17 -3.884 -1.498 -0.507
H18 -3.492 -1.895 -1.440
H19 2.415 0.649 -2.232
C20 -2.767 -0.888 0.307
C21 2.557 1.024 -1.226
C22 -4.625 -2.544 0.266
H23 -4.555 -0.671 -0.759
C24 -4.878 -3.761 -0.207
C25 3.756 1.633 -0.888
C26 1.530 0.886 -0.293
N27 5.129 2.779 0.743

SMILES: C=CCC(=O)O/N=C/c1ccc(N)cc1

---

Positions:
H1 1.842 0.977 0.969
H2 -0.228 -1.609 -2.808
O3 -1.660 -1.182 -1.400
C4 -0.223 0.654 1.276
N5 -1.712 -0.519 -0.180
H6 1.132 1.668 2.525
C7 -0.401 -1.127 -1.862
C8 0.394 -0.455 -1.003
H9 1.443 -0.248 -1.100
C10 0.981 1.124 1.606
C11 -0.492 -0.089 0.052
H12 -1.076 0.807 1.924

SMILES: C=Cc1ccon1